Calculated positions (Å), a relaxed molecule. Atoms in the order of the SMILES, hydrogens last

C=CCC(=O)[C@H](N)O

atom x y z
C1 1.672 1.840 -1.898
C2 1.211 1.600 -0.673
C3 -0.008 0.781 -0.398
C4 0.232 -0.313 0.612
O5 1.144 -0.293 1.410
C6 -0.744 -1.491 0.619
N7 -2.091 -0.988 0.705
O8 -0.395 -2.381 1.644
H9 2.557 2.438 -2.058
H10 1.175 1.443 -2.775
H11 1.730 1.998 0.189
H12 -0.811 1.397 0.020
H13 -0.419 0.347 -1.309
H14 -0.649 -1.995 -0.349
H15 -2.744 -1.744 0.561
H16 -2.256 -0.632 1.639
H17 0.395 -2.009 2.061

Bonds of each atom but hydrogen, with their lengths:
C1: C2 1.331, H9 1.080, H10 1.083
C2: C1 1.331, C3 1.494, H11 1.082
C3: C2 1.494, C4 1.508, H12 1.095, H13 1.090
C4: C3 1.508, O5 1.212, C6 1.530
O5: C4 1.212
C6: C4 1.530, N7 1.440, O8 1.402, H14 1.095
N7: C6 1.440, H15 1.009, H16 1.013
O8: C6 1.402, H17 0.968

Double bonds: C1=C2, C4=O5

C6 [C@H]: H14, N7, O8 anticlockwise seen from C4